Computed bonds broken and formed (isolated molecules, 298.15 K, bond dissociation enthalpies in kcal/mol, from a machine-learned potential, ±0.4 kcal/mol)

CSCOCS + [H][H] (hydrogen) → CS (methanethiol) + COCS
Broken: S-C in CSCOCS 72.4, H-H in [H][H] (hydrogen) 104.1
Formed: S-H in CS (methanethiol) 86.1, C-H in COCS 97.2
ΔH = 176.5 - 183.3 = -6.8 kcal/mol

CSCOCSC + F (hydrogen fluoride) → CSCOCF + CS (methanethiol)
Broken: C-S in CSCOCSC 72.2, F-H in F (hydrogen fluoride) 136.3
Formed: C-F in CSCOCF 116.2, S-H in CS (methanethiol) 86.1
ΔH = 208.5 - 202.3 = 6.2 kcal/mol

ClCOCBr + O (water) → OCCl + OCBr
Broken: C-O in ClCOCBr 85.4, O-H in O (water) 118.6
Formed: C-O in OCCl 94.6, O-H in OCBr 105.0
ΔH = 204.0 - 199.6 = 4.4 kcal/mol

ClCOCCl + N (ammonia) → NC(Cl)OCCl + [H][H] (hydrogen)
Broken: C-H in ClCOCCl 98.1, N-H in N (ammonia) 107.2
Formed: C-N in NC(Cl)OCCl 92.0, H-H in [H][H] (hydrogen) 104.1
ΔH = 205.3 - 196.1 = 9.2 kcal/mol

FC(F)(F)COCCl + CCl (chloromethane) → CC(Cl)OCC(F)(F)F + Cl (hydrogen chloride)
Broken: C-H in FC(F)(F)COCCl 97.0, C-Cl in CCl (chloromethane) 83.6
Formed: C-C in CC(Cl)OCC(F)(F)F 90.9, H-Cl in Cl (hydrogen chloride) 103.0
ΔH = 180.6 - 193.9 = -13.3 kcal/mol

FC(F)COCCl + [H][H] (hydrogen) → OCC(F)F + CCl (chloromethane)
Broken: O-C in FC(F)COCCl 86.5, H-H in [H][H] (hydrogen) 104.1
Formed: O-H in OCC(F)F 107.5, C-H in CCl (chloromethane) 99.1
ΔH = 190.6 - 206.6 = -16.0 kcal/mol

FCOCBr + CCl (chloromethane) → COCF + ClCBr
Broken: O-C in FCOCBr 83.9, C-Cl in CCl (chloromethane) 83.6
Formed: O-C in COCF 82.2, C-Cl in ClCBr 79.5
ΔH = 167.5 - 161.7 = 5.8 kcal/mol

N#CCCOCC1CO1 + Cl (hydrogen chloride) → N#CCCl + COCC1CO1 (methoxymethyloxirane)
Broken: C-C in N#CCCOCC1CO1 80.4, Cl-H in Cl (hydrogen chloride) 103.0
Formed: C-Cl in N#CCCl 71.1, C-H in COCC1CO1 (methoxymethyloxirane) 96.4
ΔH = 183.4 - 167.5 = 15.9 kcal/mol